# Geometry (computed, isolated molecules, Å, at the energy minimum)

19
C7H9BrF2
H 1.2127 1.7509 0.7848
H 0.3482 -1.5100 -0.8187
F 1.4068 0.1116 2.7382
H -2.3988 -0.2079 -0.6129
H 0.5087 2.4963 -1.4648
F 0.0833 -1.6200 2.5782
Br 2.6421 0.3118 -0.6007
H -1.4415 1.4492 -2.4080
C -1.4499 -0.3655 -1.1348
H 1.7396 -1.4056 1.4963
C 0.9100 -0.8066 1.8656
C -0.4664 -1.0914 -0.2238
H -0.7032 0.3966 1.3059
H -1.6837 -0.9819 -2.0039
C 0.9032 0.9834 0.0828
C 0.1173 -0.1126 0.7866
H -0.9594 -1.9141 0.2908
C -0.9195 0.9587 -1.5960
C 0.1505 1.5571 -1.0657

Structure: FC(F)[C@@H]1CCC=C[C@@H]1Br

19
C7H9BrF2
H -1.4406 -0.1180 -1.0177
H 0.8972 -1.4504 -1.0535
H -0.5845 2.3137 0.6133
H 1.1136 2.6038 -1.4100
C -0.6486 -1.8420 1.0592
H -2.0626 0.3837 0.5485
H 0.2386 0.0088 1.5224
H 0.0920 -2.4813 1.5350
C -0.1024 -0.5044 0.6197
C 0.7395 1.7030 -0.9402
H 2.4649 0.6144 -1.4490
F -1.6733 -1.6578 1.9337
C -1.1670 0.3484 -0.0694
H -1.3012 2.2997 -0.9787
C 1.0873 -0.6749 -0.3137
C -0.6258 1.7489 -0.3228
F -1.1573 -2.5174 -0.0105
Br 2.6286 -1.3854 0.6910
C 1.5017 0.6073 -0.9572

Structure: FC(F)[C@@H]1CCC=C[C@H]1Br

26
C10H14F2
H -0.5508 -1.9078 0.7326
H 2.9974 1.3237 -0.9367
H -0.9364 -0.2104 -1.7653
C 0.1259 0.1271 0.7155
H -3.2405 0.9679 1.0115
H 0.5080 1.3901 -1.0494
C -1.1650 0.7750 1.1408
F 1.9774 -2.0562 0.4003
C -1.2509 -0.9952 -1.0725
C 1.0660 -1.8205 -0.5867
H 1.6273 2.2030 1.7001
H 2.9095 0.3559 0.6041
H 1.7055 3.1826 0.1679
H 1.5549 -1.2235 -1.3550
H -3.0363 -1.4740 0.0371
C -2.5644 -0.5943 -0.4112
C 2.4482 1.0927 -0.0362
C -2.3610 0.4535 0.6436
C 0.9454 1.1078 -0.1001
H -1.3815 -1.9068 -1.6536
C 1.6768 2.2038 0.6206
C -0.1752 -1.1944 -0.0080
H -3.2660 -0.2263 -1.1616
H 0.7070 -0.1035 1.6138
F 0.7674 -3.0343 -1.1309
H -1.0887 1.5640 1.8793

Structure: FC(F)[C@@H]1CCC=C[C@@H]1C1CC1

26
C10H14F2
C 1.8786 1.8826 0.8580
H -0.6987 -1.7957 -2.3694
C -1.8798 -1.9591 -0.5673
H 0.7357 -1.4948 -0.2975
C 0.9796 0.7263 1.1995
H 1.6591 2.4315 -0.0467
C -1.3180 -0.1861 1.0950
C -0.1679 0.3580 0.2871
H -2.8544 -2.1441 -1.0222
H 1.2821 2.0022 2.9986
C 0.8965 1.9985 1.9912
H 1.4451 -0.1137 1.7011
H -2.8452 -1.5785 1.3963
C -2.0629 -1.2320 0.7319
C -0.9947 -1.1739 -1.5261
H -1.5495 -0.3226 -1.9252
H 2.9271 1.8061 1.1028
F 0.7199 0.9725 -2.4390
C 0.2376 -0.6530 -0.7914
H -1.4450 -2.9450 -0.3757
H -1.5157 0.3119 2.0372
H 2.1578 0.2866 -1.2542
H 0.0278 2.6216 1.8331
F 1.6266 -1.0054 -2.6630
C 1.2546 -0.0722 -1.7420
H -0.4962 1.2783 -0.2120

Structure: FC(F)[C@@H]1CCC=C[C@H]1C1CC1

24
C9H12F2O
H -1.8701 1.8294 -0.2755
H 0.3526 -2.3353 1.2495
C -1.1511 -0.9339 1.6278
C -1.1962 1.0896 0.1547
C 2.5942 -0.3877 0.8720
C -0.1291 0.9548 -2.0899
F 0.3679 0.1253 -3.0547
H 3.6685 -0.3730 0.7425
H 0.4124 -1.6741 -1.1145
C -0.6898 0.1545 -0.9427
H -2.9094 0.0074 0.9011
F -1.1176 1.6822 -2.6773
C 1.7338 -0.2771 -0.3052
H 2.2330 -0.1633 -1.2619
H -1.4522 -1.4433 2.5354
H 0.6638 1.6448 -1.8010
H -2.0637 0.9258 2.1210
H -0.3459 1.6170 0.5878
H 2.2227 -0.8829 1.7589
C -0.1481 -1.4378 0.9071
C -1.9108 0.2985 1.2417
H -1.5353 -0.4086 -1.3493
O 1.9363 0.8440 0.5642
C 0.3342 -0.8565 -0.3918

Structure: FC(F)[C@@H]1CCC=C[C@@H]1[C@@H]1CO1

19
C7H9F3
C -0.7265 -1.6264 0.5592
C 1.2392 0.4773 -0.1582
C -0.2249 0.5410 -0.5601
H -0.3276 0.0250 -1.5199
F 0.1242 2.5306 -1.7633
H 1.8723 0.8251 -0.9733
C -1.0887 -0.1487 0.4886
F 1.4513 1.3829 0.8979
H 1.1144 -2.8161 0.8912
C 1.6454 -0.8884 0.2911
H -1.1397 -2.1546 -0.3059
H -1.1799 -2.0864 1.4380
C -0.6500 1.9688 -0.7947
H 2.7065 -1.0854 0.3631
H -0.9060 0.3205 1.4578
F -1.9320 1.9966 -1.2520
C 0.7574 -1.8364 0.5983
H -2.1436 -0.0237 0.2517
H -0.5918 2.5984 0.0904

Structure: FC(F)[C@@H]1CCC=C[C@@H]1F